# Enthalpies of isomers, calculated (isolated molecules, 298.15 K)

## C16H27N3Si (±0.3 kcal/mol)

isomer: enthalpy above the lowest of these (kcal/mol)
C#C[C@H]1CC[C@H](C(=C)/N=N\[C@@H]2CC[C@@H]2[Si](C)(C)C)CN1: 10.9
C#C[C@H]1CC[C@H](C(=C)/N=N/[C@H]2CC[C@H]2[Si](C)(C)C)CN1: 0.9
C#C[C@H]1CC[C@H](C(=C)/N=N/[C@@H]2CC[C@H]2[Si](C)(C)C)CN1: 0.7
C#C[C@H]1CC[C@H](C(=C)/N=N/[C@@H]2CC[C@@H]2[Si](C)(C)C)CN1: 0.0

## C7H10O2S (±0.2 kcal/mol)

CC#C/C=C/[C@H](O)[S@](C)=O: 1.4
CC#C/C=C\[C@H](O)[S@](C)=O: 0.6
CC#C/C=C/[C@H](O)[S@@](C)=O: 0.3
CC#C/C=C\[C@H](O)[S@@](C)=O: 0.0

## C8H9NO3 (±0.5 kcal/mol)

C(=N\c1ccoc1)/[C@H]1COCO1: 52.2
O=C/C=C/[C@H](CO)c1cocn1: 32.8
COC(=O)ONc1ccccc1: 32.2
CC(=O)c1c[nH]c(C(=O)CO)c1: 1.3
COC(=O)Cc1ccc(O)cn1: 0.0

## C12H22F4N2O4Si (±0.3 kcal/mol)

COC(=O)C[Si@](COC(F)(F)F)(N[C@@H]1CCCCCN1)[C@H](O)F: 4.7
COC(=O)C[Si@](COC(F)(F)F)(N[C@H]1CCCCCN1)[C@H](O)F: 2.0
COC(=O)C[Si@](COC(F)(F)F)(N[C@@H]1CCCCCN1)[C@@H](O)F: 2.0
COC(=O)C[Si@](COC(F)(F)F)(N[C@H]1CCCCCN1)[C@@H](O)F: 0.0

## C10H9N9O4S (±1 kcal/mol)

Nc1cc(OC(=O)[C@H]2CN2C#CNS(=O)(=O)c2nnn[nH]2)ncn1: 13.6
NN(C(=O)Oc1scnc1CO)/C(=N/O)n1nc2cncnc2n1: 0.0

## C8H6F2N6O3S (±0.3 kcal/mol)

NC(F)(F)n1ncnc1/C=C(\C(=O)O)c1onnc1S: 0.0
NC(F)(F)n1ncnc1/C=C(/C(=O)O)c1onnc1S: 0.0